**Reaction enthalpies from bond strengths, computed (isolated molecules, 298.15 K, bond dissociation enthalpies in kJ/mol, ±2 kJ/mol)**

CCCC(=O)CC(O)C(C)(C)C + water, O -> CCCC(=O)CC(O)O + isobutane, CC(C)C: ΔH 21.5 kJ/mol
  broken: C-C in CCCC(=O)CC(O)C(C)(C)C 345.2, O-H in water, O 496.4
  formed: C-O in CCCC(=O)CC(O)O 415.2, C-H in isobutane, CC(C)C 404.9

CCCC(=O)CC(O)c1ccc([N+](=O)[O-])cc1 + water, O -> O=C(CCO)CC(O)c1ccc([N+](=O)[O-])cc1 + methane, C: ΔH 33.3 kJ/mol
  broken: C-C in CCCC(=O)CC(O)c1ccc([N+](=O)[O-])cc1 375.8, O-H in water, O 496.4
  formed: C-O in O=C(CCO)CC(O)c1ccc([N+](=O)[O-])cc1 400.9, C-H in methane, C 438.0

CN(C)CC(=O)CC(O)O + chlorine, ClCl -> hydrogen chloride, Cl + CN(C)CC(=O)C(Cl)C(O)O: ΔH -106.1 kJ/mol
  broken: H-C in CN(C)CC(=O)CC(O)O 398.3, Cl-Cl in chlorine, ClCl 242.0
  formed: H-Cl in hydrogen chloride, Cl 431.1, C-Cl in CN(C)CC(=O)C(Cl)C(O)O 315.3

COC(=O)C(O)CC(=O)CCC(C)=O + methane, C -> CCC(=O)CC(O)C(=O)OC + acetone, CC(C)=O: ΔH 20.0 kJ/mol
  broken: C-C in COC(=O)C(O)CC(=O)CCC(C)=O 340.1, C-H in methane, C 438.0
  formed: C-C in CCC(=O)CC(O)C(=O)OC 354.9, C-H in acetone, CC(C)=O 403.2

COC(=O)C(O)CC(=O)CS + hydrogen peroxide, OO -> COC(=O)C(O)CO + O=C(O)CS: ΔH -290.0 kJ/mol
  broken: C-C in COC(=O)C(O)CC(=O)CS 359.1, O-O in hydrogen peroxide, OO 209.5
  formed: C-O in COC(=O)C(O)CO 406.5, C-O in O=C(O)CS 452.1